Calculated conformers (gas phase, atoms numbered as in the SMILES, hydrogens last, from a machine-learned potential, ±0.1 kcal/mol)

C=C[C@H]1CCNC1:

conformer	shape	relative energy (kcal/mol)
1	C1-C2-C3-C4 126°	0.00
2	C1-C2-C3-C4 125°	0.02
3	C1-C2-C3-C4 -13°	0.20
4	C1-C2-C3-C4 10°	1.19
5	C1-C2-C3-C4 -123°	1.20

O=C(Nc1ccc[nH]1)[C@H]1CCCc2ncnnc2C1:

conformer	shape	relative energy (kcal/mol)
1	O1-C2-N3-C4 -1°; C2-N3-C4-C5 -180°; O1-C2-C9-C10 -57°; hydrogen bond N8-H···O1 2.03 Å	0.00
2	O1-C2-N3-C4 -1°; C2-N3-C4-C5 179°; O1-C2-C9-C10 -62°; hydrogen bond N8-H···O1 2.03 Å	1.03
3	O1-C2-N3-C4 1°; C2-N3-C4-C5 176°; O1-C2-C9-C10 -69°; hydrogen bond N8-H···O1 2.04 Å	1.08
4	O1-C2-N3-C4 -1°; C2-N3-C4-C5 -179°; O1-C2-C9-C10 73°; hydrogen bond N8-H···O1 2.02 Å	1.64

O=[N+]([O-])/C=C/[C@H]1C[C@H]1CO:

conformer	shape	relative energy (kcal/mol)
1	O1-N2-C4-C5 -1°; C4-C5-C6-C7 148°; C7-C8-C9-O10 151°; C8-C9-O10-H19 -61°	0.00
2	O1-N2-C4-C5 -179°; C4-C5-C6-C7 148°; C7-C8-C9-O10 -87°; C8-C9-O10-H19 58°	0.77
3	O1-N2-C4-C5 -176°; C4-C5-C6-C7 3°; C7-C8-C9-O10 152°; C8-C9-O10-H19 -67°	1.32
4	O1-N2-C4-C5 179°; C4-C5-C6-C7 14°; C7-C8-C9-O10 149°; C8-C9-O10-H19 178°	1.37
5	O1-N2-C4-C5 0°; C4-C5-C6-C7 -110°; C7-C8-C9-O10 156°; C8-C9-O10-H19 169°	1.98